# Bond lengths and angles (calculated, isolated molecules, atoms numbered as in the SMILES, hydrogens last)

## O=[N+]([O-])[C@@H]1SCCCN1CO

bond: length (Å)
O1=N2: 1.221
N2-O3: 1.218
N2-C4: 1.523
C4-S5: 1.814
S5-C6: 1.814
C6-C7: 1.520
C7-C8: 1.525
C8-N9: 1.468
N9-C10: 1.441
C10-O11: 1.417
N9-C4: 1.421

angle: value (degrees)
O1-N2-O3: 125.7
O1-N2-C4: 117.7
O3-N2-C4: 116.6
N2-C4-S5: 109.3
N2-C4-N9: 109.4
S5-C4-N9: 118.0
C4-S5-C6: 99.1
S5-C6-C7: 111.8
C6-C7-C8: 112.1
C7-C8-N9: 115.2
C8-N9-C10: 115.1
C8-N9-C4: 117.6
C10-N9-C4: 113.5
N9-C10-O11: 115.7

## CSC[C@@H](O)[C@@H](O)[C@@H]1CO1

bond: length (Å)
C1-S2: 1.802
S2-C3: 1.806
C3-C4: 1.521
C4-O5: 1.413
C4-C6: 1.518
C6-O7: 1.411
C6-C8: 1.510
C8-C9: 1.458
C9-O10: 1.440
O10-C8: 1.433

angle: value (degrees)
C1-S2-C3: 99.8
S2-C3-C4: 112.6
C3-C4-O5: 111.4
C3-C4-C6: 111.0
O5-C4-C6: 106.6
C4-C6-O7: 107.6
C4-C6-C8: 111.1
O7-C6-C8: 110.8
C6-C8-C9: 120.8
C6-C8-O10: 113.8
C9-C8-O10: 59.7
C8-C9-O10: 59.3
C9-O10-C8: 61.0